## Bond lengths and angles (computed, isolated molecules, atoms numbered as in the SMILES, hydrogens last)

### CC(=O)[C@@]12[C@@H](B(O)O)CCC[C@@H]1[C@H](F)CC[C@H]2NO

bond,length (Å)
C1-C2,1.510
C2=O3,1.216
C2-C4,1.537
C4-C5,1.569
C5-B6,1.578
B6-O7,1.371
B6-O8,1.369
C5-C9,1.539
C9-C10,1.535
C10-C11,1.535
C11-C12,1.527
C12-C13,1.518
C13-F14,1.397
C13-C15,1.506
C15-C16,1.523
C16-C17,1.530
C17-N18,1.464
N18-O19,1.442
C12-C4,1.562
C17-C4,1.562

angle,value (degrees)
C1-C2-O3,118.8
C1-C2-C4,119.3
O3-C2-C4,121.7
C2-C4-C5,113.5
C2-C4-C12,106.6
C2-C4-C17,110.7
C5-C4-C12,107.5
C5-C4-C17,109.0
C12-C4-C17,109.4
C4-C5-B6,117.3
C4-C5-C9,113.2
B6-C5-C9,111.8
C5-B6-O7,116.1
C5-B6-O8,120.1

### CC(=O)[C@@]12[C@@H](NO)CC[C@H](F)[C@H]1CCC[C@@H]2B(O)O

bond,length (Å)
C1-C2,1.516
C2=O3,1.213
C2-C4,1.540
C4-C5,1.557
C5-N6,1.472
N6-O7,1.441
C5-C8,1.524
C8-C9,1.523
C9-C10,1.512
C10-F11,1.402
C10-C12,1.525
C12-C13,1.526
C13-C14,1.521
C14-C15,1.523
C15-C16,1.538
C16-B17,1.591
B17-O18,1.365
B17-O19,1.362
C12-C4,1.554
C16-C4,1.558

angle,value (degrees)
C1-C2-O3,118.6
C1-C2-C4,119.7
O3-C2-C4,121.7
C2-C4-C5,108.5
C2-C4-C12,111.8
C2-C4-C16,109.0
C5-C4-C12,105.6
C5-C4-C16,113.2
C12-C4-C16,108.6
C4-C5-N6,112.4
C4-C5-C8,111.9
N6-C5-C8,113.8
C5-N6-O7,106.9
C5-C8-C9,109.5

### CC(=O)[C@@]12C[C@@H](C(N)=O)NCC[C@H]1CN[C@@H]2S

bond,length (Å)
C1-C2,1.512
C2=O3,1.211
C2-C4,1.538
C4-C5,1.530
C5-C6,1.536
C6-C7,1.533
C7-N8,1.350
C7=O9,1.219
C6-N10,1.460
N10-C11,1.465
C11-C12,1.524
C12-C13,1.517
C13-C14,1.529
C14-N15,1.478
N15-C16,1.441
C16-S17,1.852
C13-C4,1.538
C16-C4,1.547

angle,value (degrees)
C1-C2-O3,120.4
C1-C2-C4,117.5
O3-C2-C4,122.0
C2-C4-C5,112.5
C2-C4-C13,113.1
C2-C4-C16,105.0
C5-C4-C13,112.8
C5-C4-C16,113.4
C13-C4-C16,99.0
C4-C5-C6,117.2
C5-C6-C7,109.5
C5-C6-N10,114.7
C7-C6-N10,110.5
C6-C7-N8,115.5

### CC(=O)[C@@]12C[C@@H](C(N)=O)NCC[C@H]1CN[C@H]2S

bond,length (Å)
C1-C2,1.506
C2=O3,1.216
C2-C4,1.543
C4-C5,1.535
C5-C6,1.535
C6-C7,1.532
C7-N8,1.347
C7=O9,1.219
C6-N10,1.459
N10-C11,1.459
C11-C12,1.530
C12-C13,1.525
C13-C14,1.539
C14-N15,1.470
N15-C16,1.449
C16-S17,1.823
C13-C4,1.556
C16-C4,1.539

angle,value (degrees)
C1-C2-O3,119.1
C1-C2-C4,121.4
O3-C2-C4,119.4
C2-C4-C5,109.7
C2-C4-C13,110.2
C2-C4-C16,113.1
C5-C4-C13,113.9
C5-C4-C16,110.3
C13-C4-C16,99.3
C4-C5-C6,115.4
C5-C6-C7,107.9
C5-C6-N10,116.3
C7-C6-N10,112.5
C6-C7-N8,114.8